Calculated conformers of CO[C@@H]1C[C@@H](C(F)F)C[C@@H]2CCC[C@@H]2C1 (isolated molecules, atoms numbered as in the SMILES, hydrogens last, ±0.4 kJ/mol)

conformer	shape	energy above the lowest (kJ/mol)
1	C1-O2-C3-C4 -69°; C4-C5-C6-F7 61°	0.0
2	C1-O2-C3-C4 -169°; C4-C5-C6-F7 -174°	0.2
3	C1-O2-C3-C4 -68°; C4-C5-C6-F7 -58°	7.2
4	C1-O2-C3-C4 -170°; C4-C5-C6-F7 68°	7.2
5	C1-O2-C3-C4 -170°; C4-C5-C6-F7 69°	7.4